Bond dissociation enthalpies (calculated, isolated molecules, 298.15 K, some bonds left out, machine-learned potential, ±0.5 kcal/mol)

COC1(Cl)CCC1F:

bond	radicals formed	bond dissociation enthalpy (kcal/mol)
C-O	methyl radical ([CH3]) + [O]C1(Cl)CCC1F	82.4
C-Cl	CO[C]1CCC1F + chlorine atom ([Cl])	83.5
C-O	methoxy radical (C[O]) + FC1CC[C]1Cl	88.7
C-H	[CH2]OC1(Cl)CCC1F + hydrogen atom ([H])	98.5
C-H	COC1(Cl)CC[C]1F + hydrogen atom ([H])	99.2
C-H	COC1(Cl)[CH]CC1F + hydrogen atom ([H])	101.6
C-H	COC1(Cl)C[CH]C1F + hydrogen atom ([H])	102.7
C-F	COC1(Cl)[CH]CC1 + fluorine atom ([F])	114.1

COC1(Cl)CCCN1:

bond	radicals formed	bond dissociation enthalpy (kcal/mol)
C-O	methyl radical ([CH3]) + [O]C1(Cl)CCCN1	82.4
C-Cl	CO[C]1CCCN1 + chlorine atom ([Cl])	85.2
C-O	methoxy radical (C[O]) + Cl[C]1CCCN1	87.3
C-H	COC1(Cl)CC[CH]N1 + hydrogen atom ([H])	92.6
N-H	COC1(Cl)CCC[N]1 + hydrogen atom ([H])	95.5
C-H	COC1(Cl)C[CH]CN1 + hydrogen atom ([H])	97.9
C-H	[CH2]OC1(Cl)CCCN1 + hydrogen atom ([H])	98.2
C-H	COC1(Cl)[CH]CCN1 + hydrogen atom ([H])	101.0

COC1(Cl)CCCNC1:

bond	radicals formed	bond dissociation enthalpy (kcal/mol)
C-O	methyl radical ([CH3]) + [O]C1(Cl)CCCNC1	76.7
C-Cl	CO[C]1CCCNC1 + chlorine atom ([Cl])	87.2
C-O	methoxy radical (C[O]) + Cl[C]1CCCNC1	88.9
C-H	COC1(Cl)[CH]NCCC1 + hydrogen atom ([H])	93.0
C-H	COC1(Cl)CC[CH]NC1 + hydrogen atom ([H])	93.4
N-H	COC1(Cl)CCC[N]C1 + hydrogen atom ([H])	96.4
C-H	[CH2]OC1(Cl)CCCNC1 + hydrogen atom ([H])	97.6
C-H	COC1(Cl)[CH]CCNC1 + hydrogen atom ([H])	98.7
C-H	COC1(Cl)C[CH]CNC1 + hydrogen atom ([H])	100.0

COC1(Cl)Cc2nc[nH]c2C(B(O)O)C1:

bond	radicals formed	bond dissociation enthalpy (kcal/mol)
C-H	COC1(Cl)C[C](B(O)O)c2[nH]cnc2C1 + hydrogen atom ([H])	77.4
C-O	methyl radical ([CH3]) + [O]C1(Cl)Cc2nc[nH]c2C(B(O)O)C1	84.1
N-H	COC1(Cl)CC2=C([N]C=N2)C(B(O)O)C1 + hydrogen atom ([H])	86.7
C-Cl	CO[C]1Cc2nc[nH]c2C(B(O)O)C1 + chlorine atom ([Cl])	86.7
C-O	methoxy radical (C[O]) + OB(O)C1C[C](Cl)Cc2nc[nH]c21	88.0
C-H	COC1(Cl)[CH]c2nc[nH]c2C(B(O)O)C1 + hydrogen atom ([H])	88.2
C-B	COC1(Cl)C[CH]c2[nH]cnc2C1 + O[B]O	90.6
C-H	[CH2]OC1(Cl)Cc2nc[nH]c2C(B(O)O)C1 + hydrogen atom ([H])	98.1
C-H	COC1(Cl)[CH]C(B(O)O)c2[nH]cnc2C1 + hydrogen atom ([H])	99.8
O-H	COC1(Cl)Cc2nc[nH]c2C(B([O])O)C1 + hydrogen atom ([H])	110.5
C-H	COC1(Cl)Cc2n[c][nH]c2C(B(O)O)C1 + hydrogen atom ([H])	116.7
B-O	COC1(Cl)Cc2nc[nH]c2C([B]O)C1 + hydroxyl radical ([OH])	150.2

COC1(Cl)NC2(F)COCCC21Cl:

bond	radicals formed	bond dissociation enthalpy (kcal/mol)
C-Cl	CO[C]1NC2(F)COCCC12Cl + chlorine atom ([Cl])	82.5
C-Cl	COC1(Cl)NC2(F)COCC[C]21 + chlorine atom ([Cl])	84.0
C-O	methyl radical ([CH3]) + [O]C1(Cl)NC2(F)COCCC12Cl	85.9
C-O	methoxy radical (C[O]) + FC12COCCC1(Cl)[C](Cl)N2	87.6
C-H	COC1(Cl)NC2(F)[CH]OCCC21Cl + hydrogen atom ([H])	94.6
C-H	COC1(Cl)NC2(F)CO[CH]CC21Cl + hydrogen atom ([H])	96.4
C-H	COC1(Cl)NC2(F)COC[CH]C21Cl + hydrogen atom ([H])	99.0
C-H	[CH2]OC1(Cl)NC2(F)COCCC21Cl + hydrogen atom ([H])	99.6
N-H	COC1(Cl)[N]C2(F)COCCC21Cl + hydrogen atom ([H])	105.4
C-F	COC1(Cl)N[C]2COCCC21Cl + fluorine atom ([F])	114.3

COC1(F)CC1F:

bond	radicals formed	bond dissociation enthalpy (kcal/mol)
C-H	[CH2]OC1(F)CC1F + hydrogen atom ([H])	99.6
C-O	methoxy radical (C[O]) + F[C]1CC1F	100.1
C-H	COC1(F)C[C]1F + hydrogen atom ([H])	107.7
C-H	COC1(F)[CH]C1F + hydrogen atom ([H])	109.9
C-F	COC1(F)[CH]C1 + fluorine atom ([F])	117.7
C-F	CO[C]1CC1F + fluorine atom ([F])	119.6